**Proton affinities, calculated (isolated molecules, 298.15 K, machine-learned potential, ±0.4 kcal/mol)**

Cc1cc(S)n[nH]1

| ion formed | atom | proton affinity (kcal/mol) |
| --- | --- | --- |
| Cc1cc(S)[nH+][nH]1 | N | 217.7 |
| Cc1cc([SH2+])n[nH]1 | S | 191.0 |

Clc1cc(Br)[nH]n1

| ion formed | atom | proton affinity (kcal/mol) |
| --- | --- | --- |
| Clc1cc(Br)[nH][nH+]1 | N | 205.3 |